Conformers of O=C/C=N\OC(=O)CC=O, calculated (gas phase, atoms numbered as in the SMILES, hydrogens last, ±0.4 kJ/mol)

conformer: shape | relative energy (kJ/mol)
1: O1-C2-C3-N4 -177°; C3-N4-O5-C6 -173°; N4-O5-C6-O7 -179°; O5-C6-C8-C9 71°; C6-C8-C9-O10 3° | 0.00
2: O1-C2-C3-N4 -179°; C3-N4-O5-C6 -179°; N4-O5-C6-O7 -179°; O5-C6-C8-C9 -180°; C6-C8-C9-O10 -136° | 2.53
3: O1-C2-C3-N4 179°; C3-N4-O5-C6 179°; N4-O5-C6-O7 -1°; O5-C6-C8-C9 134°; C6-C8-C9-O10 -141° | 3.45